Calculated electron affinities of radicals (isolated molecules, 298.15 K, ±2 kJ/mol):

| radical | anion | electron affinity (kJ/mol) |
| --- | --- | --- |
| C=CCO[C](C=C)S(C)=O | C=CCO[C-](C=C)S(C)=O | 163 |
| C=CCOC(C=C)c1ccc([NH])cc1 | C=CCOC(C=C)c1ccc([NH-])cc1 | 178 |
| [CH2]S(=O)C(C=C)OCC=C | C=CCOC(C=C)S([CH2-])=O | 181 |